A relaxed molecule: computed positions (nm); atoms in the order of the SMILES, hydrogens last

## N#Cc1ccc(COCOCS)cc1

25
N#Cc1ccc(COCOCS)cc1
N 0.1667 0.2141 0.5302
C 0.1351 0.1546 0.4360
C 0.0959 0.0807 0.3194
C 0.1898 0.0509 0.2209
C 0.1509 -0.0208 0.1085
C 0.0193 -0.0638 0.0938
C -0.0233 -0.1422 -0.0275
O -0.1322 -0.0813 -0.0960
C -0.0982 0.0406 -0.1562
O -0.0033 0.0253 -0.2585
C -0.0500 -0.0490 -0.3687
S -0.1746 0.0357 -0.4695
C -0.0742 -0.0330 0.1928
C -0.0368 0.0387 0.3052
H 0.2918 0.0844 0.2324
H 0.2231 -0.0429 0.0312
H 0.0614 -0.1553 -0.0952
H -0.0597 -0.2405 0.0019
H -0.1913 0.0811 -0.1954
H -0.0524 0.1091 -0.0849
H -0.0973 -0.1418 -0.3366
H 0.0369 -0.0712 -0.4295
H -0.0920 0.1294 -0.5173
H -0.1767 -0.0652 0.1807
H -0.1088 0.0624 0.3822